Reaction enthalpies from bond strengths (calculated, isolated molecules, 298.15 K, bond dissociation enthalpies in kJ/mol, ±2 kJ/mol)

C=CC(S)OC(C)=N + hydrogen, [H][H] -> hydrogen sulfide, S + C=CCOC(C)=N; broken S-C in C=CC(S)OC(C)=N 250, H-H in hydrogen, [H][H] 435; formed S-H in hydrogen sulfide, S 380, C-H in C=CCOC(C)=N 347; ΔH 685 - 727 = -42 kJ/mol

O=C(O)c1cccc(OCO)c1 + hydrogen sulfide, S -> OCOc1cccc(S)c1 + formic acid, O=CO; broken C-C in O=C(O)c1cccc(OCO)c1 446, S-H in hydrogen sulfide, S 380; formed C-S in OCOc1cccc(S)c1 366, C-H in formic acid, O=CO 412; ΔH 826 - 778 = 48 kJ/mol

N#Cc1ccnc(C(F)(F)F)c1 + water, O -> OC(F)(F)F + N#Cc1ccncc1; broken C-C in N#Cc1ccnc(C(F)(F)F)c1 432, O-H in water, O 496; formed C-O in OC(F)(F)F 480, C-H in N#Cc1ccncc1 452; ΔH 928 - 932 = -4 kJ/mol

CNC(=O)C(N)c1ccc(OC)cc1 + bromine, BrBr -> CNC(=O)C(N)Br + COc1ccc(Br)cc1; broken C-C in CNC(=O)C(N)c1ccc(OC)cc1 365, Br-Br in bromine, BrBr 192; formed C-Br in CNC(=O)C(N)Br 238, C-Br in COc1ccc(Br)cc1 347; ΔH 557 - 585 = -28 kJ/mol

CC(C)OC(=O)CBr + ammonia, N -> NCBr + CC(C)OC=O; broken C-C in CC(C)OC(=O)CBr 372, N-H in ammonia, N 449; formed C-N in NCBr 377, C-H in CC(C)OC=O 412; ΔH 821 - 789 = 32 kJ/mol